Proton affinity by substituent, computed (isolated molecules, 298.15 K, ±0.5 kcal/mol)

substituent: molecule, product, proton affinity (kcal/mol)
H: CC(=S)OCC(=O)O, CC(=[SH+])OCC(=O)O, 200.7
4-(trifluoromethyl)phenyl: O=C(O)COC(=S)Cc1ccc(C(F)(F)F)cc1, O=C(O)COC(=[SH+])Cc1ccc(C(F)(F)F)cc1, 201.1
ethyl: CCCC(=S)OCC(=O)O, CCCC(=[SH+])OCC(=O)O, 202.9
methoxymethyl: COCCC(=S)OCC(=O)O, COCCC(=[SH+])OCC(=O)O, 205.3
dimethylphosphino: CP(C)CC(=S)OCC(=O)O, CP(C)CC(=[SH+])OCC(=O)O, 206.0